**Geometry of CC(=O)Cc1cccc(-c2ccc(N)cc2)c1, C15H15NO (calculated, gas phase, Å, at the energy minimum)**

Rotational constants (GHz): 0.925, 0.232, 0.195

32
CC(=O)Cc1cccc(-c2ccc(N)cc2)c1 C15H15NO
C 0.6405 4.1289 1.7449
C 1.1776 3.6021 0.4404
O 2.3454 3.3203 0.2878
C 0.1683 3.4089 -0.6788
C -0.6637 2.1782 -0.4080
C -2.0106 2.2738 -0.0684
C -2.7451 1.1219 0.1959
C -2.1407 -0.1256 0.1286
C -0.7883 -0.2445 -0.2099
C -0.1365 -1.5678 -0.2871
C -0.8242 -2.6871 -0.7623
C -0.2125 -3.9289 -0.8457
C 1.1154 -4.0936 -0.4475
N 1.7526 -5.3271 -0.5880
C 1.8104 -2.9817 0.0313
C 1.1924 -1.7427 0.1076
C -0.0660 0.9207 -0.4752
H 1.4023 4.0650 2.5152
H -0.2472 3.5691 2.0398
H 0.3404 5.1696 1.6129
H 0.7233 3.3030 -1.6088
H -0.4805 4.2832 -0.7452
H -2.4853 3.2450 -0.0178
H -3.7895 1.1993 0.4644
H -2.7131 -1.0134 0.3597
H -1.8471 -2.5820 -1.0980
H -0.7614 -4.7755 -1.2378
H 1.1341 -6.1202 -0.5597
H 2.5444 -5.4571 0.0191
H 2.8395 -3.0907 0.3486
H 1.7482 -0.9019 0.5006
H 0.9771 0.8509 -0.7585